## Calculated conformers (gas phase, atoms numbered as in the SMILES, hydrogens last, from a machine-learned potential, ±0.004 eV)

### CP(C)BCB(O)O

| conformer | shape | ΔE (eV) |
| --- | --- | --- |
| 1 | C1-P2-B4-C5 -34°; P2-B4-C5-B6 104°; B4-C5-B6-O7 -96°; C5-B6-O7-H18 179°; C5-B6-O8-H19 0° | 0.000 |
| 2 | C1-P2-B4-C5 154°; P2-B4-C5-B6 108°; B4-C5-B6-O7 -127°; C5-B6-O7-H18 0°; C5-B6-O8-H19 -5° | 0.112 |
| 3 | C1-P2-B4-C5 148°; P2-B4-C5-B6 69°; B4-C5-B6-O7 -91°; C5-B6-O7-H18 175°; C5-B6-O8-H19 -179° | 0.138 |

19
CP(C)BCB(O)O conformer 1, 0.000 eV
C 0.691 1.556 -1.261
P -0.377 1.654 0.226
C 0.760 2.157 1.575
B -1.053 -0.026 0.609
C -1.409 -1.076 -0.492
B -0.245 -2.140 -0.457
O 0.788 -2.022 -1.338
O -0.186 -3.165 0.448
H 1.576 0.946 -1.087
H 0.124 1.112 -2.077
H 0.995 2.557 -1.562
H 1.666 1.554 1.591
H 1.034 3.204 1.457
H 0.241 2.044 2.525
H -1.311 -0.249 1.757
H -2.354 -1.575 -0.267
H -1.453 -0.647 -1.492
H 1.443 -2.712 -1.206
H -0.927 -3.172 1.053

19
CP(C)BCB(O)O conformer 2, 0.112 eV
C 0.709 0.673 2.759
P -0.381 0.388 1.314
C -1.147 -1.249 1.632
B 0.655 0.310 -0.217
C 0.252 -0.458 -1.515
B -0.140 0.550 -2.677
O -1.318 0.479 -3.357
O 0.691 1.553 -3.078
H 1.316 -0.200 2.992
H 1.367 1.511 2.534
H 0.112 0.933 3.631
H -0.404 -2.004 1.884
H -1.863 -1.171 2.447
H -1.686 -1.567 0.741
H 1.585 1.068 -0.251
H 1.157 -0.965 -1.874
H -0.515 -1.218 -1.363
H -1.870 -0.243 -3.062
H 1.479 1.610 -2.538

19
CP(C)BCB(O)O conformer 3, 0.138 eV
C -0.328 1.273 2.646
P 0.075 0.952 0.884
C -1.428 1.470 -0.032
B 0.304 -0.882 0.674
C -0.050 -1.626 -0.658
B 0.980 -1.177 -1.755
O 0.657 -0.096 -2.533
O 2.155 -1.866 -1.871
H -0.342 2.345 2.831
H 0.449 0.829 3.266
H -1.291 0.852 2.932
H -1.286 1.226 -1.084
H -1.560 2.547 0.052
H -2.326 0.974 0.334
H 0.932 -1.425 1.534
H 0.007 -2.705 -0.530
H -1.045 -1.342 -1.010
H 1.343 0.193 -3.135
H 2.753 -1.541 -2.545

### C=Cc1cccnc1C#CC

| conformer | shape | ΔE (eV) |
| --- | --- | --- |
| 1 | C1-C2-C3-C4 -21° | 0.000 |
| 2 | C1-C2-C3-C4 -163° | 0.075 |